**Computed deprotonation enthalpies (gas phase, 298.15 K, machine-learned potential, ±3 kJ/mol)**

**N#Cc1cccc(NC(N)=O)c1**

ion formed	atom	deprotonation enthalpy (kJ/mol)
N#Cc1cccc([N-]C(N)=O)c1	N	1406
N#Cc1cccc(NC([NH-])=O)c1	N	1436

**N#Cc1ccccc1B(O)OCSc1ccccc1**

ion formed	atom	deprotonation enthalpy (kJ/mol)
N#Cc1ccccc1B([O-])OCSc1ccccc1	O	1427

**N#Cc1ccnc(Nc2cnc(F)nc2Br)c1**

ion formed	atom	deprotonation enthalpy (kJ/mol)
N#Cc1ccnc([N-]c2cnc(F)nc2Br)c1	N	1361